Reaction enthalpies from bond strengths, calculated (isolated molecules, 298.15 K, bond dissociation enthalpies in kcal/mol, ±0.5 kcal/mol):

O=CC(=O)CC(=O)O + hydrogen chloride, Cl -> O=C(O)CC(=O)C(=O)Cl + hydrogen, [H][H]: ΔH 7.5 kcal/mol
  broken: C-H in O=CC(=O)CC(=O)O 87.4, Cl-H in hydrogen chloride, Cl 103.0
  formed: C-Cl in O=C(O)CC(=O)C(=O)Cl 78.8, H-H in hydrogen, [H][H] 104.1

C=CCCc1cccc(C(C)=O)c1 + chlorine, ClCl -> C=CCCCl + CC(=O)c1cccc(Cl)c1: ΔH -20.3 kcal/mol
  broken: C-C in C=CCCc1cccc(C(C)=O)c1 103.3, Cl-Cl in chlorine, ClCl 57.8
  formed: C-Cl in C=CCCCl 84.9, C-Cl in CC(=O)c1cccc(Cl)c1 96.5